Conformers, calculated (gas phase, atoms numbered as in the SMILES, hydrogens last, ±0.4 kJ/mol)

C=C[C@@H](Cl)OC/C=C\F:

conformer: shape | ΔE (kJ/mol)
- 1: C1-C2-C3-Cl4 112°; C2-C3-O5-C6 170°; C3-O5-C6-C7 -71°; O5-C6-C7-C8 117° | 0.00
- 2: C1-C2-C3-Cl4 -127°; C2-C3-O5-C6 168°; C3-O5-C6-C7 179°; O5-C6-C7-C8 122° | 0.93
- 3: C1-C2-C3-Cl4 111°; C2-C3-O5-C6 170°; C3-O5-C6-C7 -180°; O5-C6-C7-C8 124° | 1.30
- 4: C1-C2-C3-Cl4 -124°; C2-C3-O5-C6 171°; C3-O5-C6-C7 -170°; O5-C6-C7-C8 -128° | 2.21

C=C[C@@H](Cl)OC/C=C/S(C)(=O)=O:

- 1: C1-C2-C3-Cl4 113°; C2-C3-O5-C6 172°; C3-O5-C6-C7 -174°; O5-C6-C7-C8 2°; C7-C8-S9-C10 114° | 0.00
- 2: C1-C2-C3-Cl4 115°; C2-C3-O5-C6 165°; C3-O5-C6-C7 -82°; O5-C6-C7-C8 -6°; C7-C8-S9-C10 115° | 0.06
- 3: C1-C2-C3-Cl4 -124°; C2-C3-O5-C6 165°; C3-O5-C6-C7 -82°; O5-C6-C7-C8 -5°; C7-C8-S9-C10 115° | 1.42
- 4: C1-C2-C3-Cl4 7°; C2-C3-O5-C6 167°; C3-O5-C6-C7 -178°; O5-C6-C7-C8 0°; C7-C8-S9-C10 114° | 3.64
- 5: C1-C2-C3-Cl4 110°; C2-C3-O5-C6 172°; C3-O5-C6-C7 117°; O5-C6-C7-C8 -2°; C7-C8-S9-C10 113° | 4.69